Calculated isomers (gas phase, 298.15 K)

C12H12ClN (±0.2 kcal/mol)

isomer: relative enthalpy (kcal/mol)
N#Cc1ccc([C@@H]2CC[C@@H](Cl)C2)cc1: 0.3
N#Cc1ccc([C@@H]2CC[C@H](Cl)C2)cc1: 0.0

C10H16O (±0.2 kcal/mol)

CC(C)[C@H]1C=C[C@H](CO)C=C1: 0.4
CC(C)[C@H]1C=C[C@@H](CO)C=C1: 0.0

C11H14N2O2S2 (±0.3 kcal/mol)

O/N=C\c1cccc(CO[C@@H]2CCSCS2)n1: 0.0
O/N=C/c1cccc(CO[C@@H]2CCSCS2)n1: 0.0

C10H12BNO4 (±0.3 kcal/mol)

Nc1ccc(/C(O)=C/C(=O)CB(O)O)cc1: 0.0
Nc1ccc(/C(O)=C\C(=O)CB(O)O)cc1: 13.7

C6H11NO2 (±0.4 kcal/mol)

COC(=O)N1CCCC1: 0.0
CO[C@@H]1CCN(C=O)C1: 17.8

C7H14N2 (±0.19 kcal/mol)

C=CCN(C)/C=C\CN: 4.0
C=CCN(C)/C=C/CN: 0.0

C13H19NOSi (±0.3 kcal/mol)

C[Si](C)(C)[C@@H]1CC[C@H](c2ccncc2)C1=O: 0.0
C[Si](C)(C)[C@@H]1CC[C@@H](c2ccncc2)C1=O: 0.5

C12H11F3N2 (±0.7 kcal/mol)

C=CC[C@@](N)(C#N)c1ccc(C(F)(F)F)cc1: 0.9
C=C[C@@](N)(C#N)Cc1ccc(C(F)(F)F)cc1: 0.0